Conformers of CN(C)c1cccnc1C(F)(F)F (calculated, isolated molecules, atoms numbered as in the SMILES, hydrogens last, from a machine-learned potential, ±0.1 kcal/mol)

conformer: shape | ΔE (kcal/mol)
1: C1-N2-C4-C5 -86°; N8-C9-C10-F11 124° | 0.00
2: C1-N2-C4-C5 -56°; N8-C9-C10-F11 -1° | 0.11
3: C1-N2-C4-C5 138°; N8-C9-C10-F11 21° | 2.14